Electron affinities of radicals, computed (isolated molecules, 298.15 K, ±2 kJ/mol)

radical: anion, electron affinity (kJ/mol)
CC[N]C(=O)NCOC: CC[N-]C(=O)NCOC, 248.5
CCNC(=O)[N]COC: CCNC(=O)[N-]COC, 253.0